**Isomers, calculated (gas phase, 298.15 K)**

**C7H13NO3 (±0.2 kcal/mol)**

isomer: relative enthalpy (kcal/mol)
- CC(C)/C(CCC(=O)O)=N/O: 0.0
- CC(C)/C(CCC(=O)O)=N\O: 0.1

**C15H27BrN6O2 (±0.3 kcal/mol)**

- N[C@H]1C[C@H](Br)C[C@@]1(/N=N/[C@@H]1CNCN1)C(=O)N[C@H]1CCCOCC1: 0.0
- N[C@H]1C[C@H](Br)C[C@@]1(/N=N/[C@H]1CNCN1)C(=O)N[C@@H]1CCCOCC1: 1.6

**C6H6O3 (±0.19 kcal/mol)**

- C#CCOC(=O)/C=C\O: 0.0
- C#CCOC(=O)/C=C/O: 6.6

**C9H18O2 (±0.2 kcal/mol)**

- OCC[C@H]1CCC[C@@H]1CCO: 0.0
- OCC[C@H]1CCC[C@H]1CCO: 1.4

**C12H18BrN (±0.6 kcal/mol)**

- CC(C)(C)C[C@H](Br)c1ccc(N)cc1: 0.0
- CC(C)[C@H]1C[C@H](Br)[C@H]2CCC[C@@]12C#N: 4.7
- CC(C)(C)[C@H](Br)CCc1ccncc1: 5.1
- N#C[C@H]1C[C@@H]2CCCCCC[C@@]2(Br)C1: 10.1
- CN(C)[C@H](Br)CCCc1ccccc1: 12.8
- CCc1cc(NC)cc(Br)c1C(C)C: 12.9

**C14H19NO2 (±0.3 kcal/mol)**

- CC(C)(C)COC(=O)/C=C/c1ccc(N)cc1: 0.0
- CC(C)(C)COC(=O)/C=C\c1ccc(N)cc1: 4.8

**C6H16BNO2Si (±0.2 kcal/mol)**

- C/N=C(\C[Si](C)(C)C)B(O)O: 0.0
- C/N=C(/C[Si](C)(C)C)B(O)O: 6.7

**C12H19ClN4O2 (±0.8 kcal/mol)**

- NC(=O)[C@]1(Nc2ccc[nH]2)CC[C@@](N)(O)C[C@H](Cl)C1: 0.0
- O=C(CCC[C@H](Cl)[C@H]1CC[C@@H]1CCO)c1nnn[nH]1: 58.7